## Conformers (calculated, isolated molecules, atoms numbered as in the SMILES, hydrogens last, ±0.4 kJ/mol)

### CC(=O)O[C@H](C[C@H]1CO1)C(C)=O

| conformer | shape | energy above the lowest (kJ/mol) |
| --- | --- | --- |
| 1 | C1-C2-O4-C5 -177°; C2-O4-C5-C6 -179°; O4-C5-C6-C7 -177°; C5-C6-C7-C8 -134°; O4-C5-C10-C11 -140° | 0.00 |
| 2 | C1-C2-O4-C5 179°; C2-O4-C5-C6 -161°; O4-C5-C6-C7 -53°; C5-C6-C7-C8 -136°; O4-C5-C10-C11 10° | 0.05 |
| 3 | C1-C2-O4-C5 -170°; C2-O4-C5-C6 -165°; O4-C5-C6-C7 -65°; C5-C6-C7-C8 -152°; O4-C5-C10-C11 -177° | 0.29 |
| 4 | C1-C2-O4-C5 -179°; C2-O4-C5-C6 -81°; O4-C5-C6-C7 -48°; C5-C6-C7-C8 -130°; O4-C5-C10-C11 4° | 1.87 |
| 5 | C1-C2-O4-C5 -176°; C2-O4-C5-C6 -174°; O4-C5-C6-C7 -61°; C5-C6-C7-C8 94°; O4-C5-C10-C11 -153° | 3.24 |

### CC[C@H]1CC[C@@](O)(Cl)C1

| conformer | shape | energy above the lowest (kJ/mol) |
| --- | --- | --- |
| 1 | C1-C2-C3-C4 61°; C5-C6-O7-H20 -179° | 0.00 |
| 2 | C1-C2-C3-C4 173°; C5-C6-O7-H20 -179° | 0.30 |
| 3 | C1-C2-C3-C4 178°; C5-C6-O7-H20 -175° | 0.31 |
| 4 | C1-C2-C3-C4 -57°; C5-C6-O7-H20 -173° | 4.54 |
| 5 | C1-C2-C3-C4 -62°; C5-C6-O7-H20 -180° | 5.42 |